Conformers (computed, gas phase, atoms numbered as in the SMILES, hydrogens last, from a machine-learned potential, ±0.4 kJ/mol):

Nc1ccc([C@H](c2ccccc2)C(F)(F)F)cc1:

conformer: shape, energy above the lowest (kJ/mol)
- 1: H19-N1-C2-C3 27°; C4-C5-C6-C7 45°; C5-C6-C7-C8 74°; C5-C6-C13-F14 -180°, 0.0
- 2: H19-N1-C2-C3 26°; C4-C5-C6-C7 93°; C5-C6-C7-C8 -37°; C5-C6-C13-F14 -50°, 0.4
- 3: H19-N1-C2-C3 27°; C4-C5-C6-C7 -82°; C5-C6-C7-C8 -37°; C5-C6-C13-F14 71°, 0.6

O=C(O)[C@H](c1ccccc1)C(F)F:

- 1: O1-C2-O3-H14 -1°; O1-C2-C4-C5 85°; C2-C4-C5-C6 -51°; C2-C4-C11-F12 -62°, 0.0
- 2: O1-C2-O3-H14 0°; O1-C2-C4-C5 -98°; C2-C4-C5-C6 -62°; C2-C4-C11-F12 -55°, 5.0
- 3: O1-C2-O3-H14 1°; O1-C2-C4-C5 2°; C2-C4-C5-C6 -53°; C2-C4-C11-F12 64°, 9.3
- 4: O1-C2-O3-H14 1°; O1-C2-C4-C5 57°; C2-C4-C5-C6 -55°; C2-C4-C11-F12 -57°, 10.5

O=C(O)C[C@H](B(O)O)c1ccccc1:

- 1: O1-C2-O3-H15 1°; O1-C2-C4-C5 23°; C2-C4-C5-B6 -163°; C4-C5-B6-O7 40°; C5-B6-O7-H19 177°, 0.0
- 2: O1-C2-O3-H15 -1°; O1-C2-C4-C5 169°; C2-C4-C5-B6 -59°; C4-C5-B6-O7 -24°; C5-B6-O7-H19 -178°, 9.9
- 3: O1-C2-O3-H15 1°; O1-C2-C4-C5 -78°; C2-C4-C5-B6 -66°; C4-C5-B6-O7 -175°; C5-B6-O7-H19 -179°, 11.5
- 4: O1-C2-O3-H15 178°; O1-C2-C4-C5 -111°; C2-C4-C5-B6 -85°; C4-C5-B6-O7 -161°; C5-B6-O7-H19 6°; hydrogen bond O3-H···O8 1.83 Å, 15.0

O=C(O)C[C@H](Br)c1ccccc1:

- 1: O1-C2-O3-H13 1°; O1-C2-C4-C5 26°; C2-C4-C5-Br6 -170°; C4-C5-C7-C8 -119°, 0.0
- 2: O1-C2-O3-H13 0°; O1-C2-C4-C5 -33°; C2-C4-C5-Br6 -68°; C4-C5-C7-C8 -127°, 1.1
- 3: O1-C2-O3-H13 1°; O1-C2-C4-C5 -131°; C2-C4-C5-Br6 -179°; C4-C5-C7-C8 -130°, 2.9
- 4: O1-C2-O3-H13 -2°; O1-C2-C4-C5 135°; C2-C4-C5-Br6 -60°; C4-C5-C7-C8 -120°, 3.2
- 5: O1-C2-O3-H13 0°; O1-C2-C4-C5 1°; C2-C4-C5-Br6 65°; C4-C5-C7-C8 -87°, 13.2

O=C(O)C[C@H](CF)c1ccccc1:

- 1: O1-C2-O3-H14 0°; O1-C2-C4-C5 -7°; C2-C4-C5-C6 -69°; C4-C5-C6-F7 -57°; C4-C5-C8-C9 -123°, 0.0
- 2: O1-C2-O3-H14 0°; O1-C2-C4-C5 25°; C2-C4-C5-C6 -164°; C4-C5-C6-F7 -54°; C4-C5-C8-C9 -112°, 1.5
- 3: O1-C2-O3-H14 -1°; O1-C2-C4-C5 -25°; C2-C4-C5-C6 67°; C4-C5-C6-F7 59°; C4-C5-C8-C9 -90°, 4.3
- 4: O1-C2-O3-H14 -1°; O1-C2-C4-C5 -5°; C2-C4-C5-C6 -72°; C4-C5-C6-F7 176°; C4-C5-C8-C9 54°, 4.9
- 5: O1-C2-O3-H14 0°; O1-C2-C4-C5 29°; C2-C4-C5-C6 -169°; C4-C5-C6-F7 175°; C4-C5-C8-C9 -115°, 5.2